Conformers, calculated (gas phase, atoms numbered as in the SMILES, hydrogens last, from a machine-learned potential, ±0.1 kcal/mol)

C[S@@](=O)[C@@H]1O[C@@H]1F

conformer  shape             energy above the lowest (kcal/mol)
1          C1-S2-C4-O5 144°  0.00
2          C1-S2-C4-O5 45°   2.16

C[S@@](=O)[C@@H]1O[C@H]1F

conformer  shape             energy above the lowest (kcal/mol)
1          C1-S2-C4-O5 -58°  0.00
2          C1-S2-C4-O5 162°  3.06

C[S@@](=O)[C@H]1O[C@H]1F

conformer  shape              energy above the lowest (kcal/mol)
1          C1-S2-C4-O5 67°    0.00
2          C1-S2-C4-O5 -144°  4.16

O=C(/C=C/[C@@H](O)C1CC1)[N+](=O)[O-]

conformer  shape                                                                                       energy above the lowest (kcal/mol)
1          O1-C2-C3-C4 -2°; C3-C4-C5-O6 -4°; C4-C5-O6-H16 168°; C4-C5-C7-C8 86°; O1-C2-N10-O11 -6°     0.00
2          O1-C2-C3-C4 179°; C3-C4-C5-O6 -4°; C4-C5-O6-H16 167°; C4-C5-C7-C8 87°; O1-C2-N10-O11 89°    0.20
3          O1-C2-C3-C4 1°; C3-C4-C5-O6 -4°; C4-C5-O6-H16 89°; C4-C5-C7-C8 -48°; O1-C2-N10-O11 -13°     1.49
4          O1-C2-C3-C4 -3°; C3-C4-C5-O6 -2°; C4-C5-O6-H16 -166°; C4-C5-C7-C8 -153°; O1-C2-N10-O11 -6°  1.52